**Acidities of CNC[N+](=O)[O-], computed (gas phase, 298.15 K, from a machine-learned potential, ±0.4 kcal/mol)**

| ion formed | atom | deprotonation enthalpy (kcal/mol) |
| --- | --- | --- |
| CN[CH-][N+](=O)[O-] | C | 357.2 |